**Bond lengths and angles (calculated, isolated molecules, atoms numbered as in the SMILES, hydrogens last)**

**C#C[C@H]1CCC[C@@H](F)[C@@H](CCO)CC1**

bond: length (Å)
C1#C2: 1.206
C2-C3: 1.466
C3-C4: 1.541
C4-C5: 1.529
C5-C6: 1.534
C6-C7: 1.522
C7-F8: 1.415
C7-C9: 1.519
C9-C10: 1.539
C10-C11: 1.524
C11-O12: 1.417
C9-C13: 1.528
C13-C14: 1.530
C14-C3: 1.547

angle: value (degrees)
C1-C2-C3: 178.6
C2-C3-C4: 107.9
C2-C3-C14: 110.1
C4-C3-C14: 114.3
C3-C4-C5: 118.4
C4-C5-C6: 115.6
C5-C6-C7: 115.6
C6-C7-F8: 106.0
C6-C7-C9: 118.0
F8-C7-C9: 109.3
C7-C9-C10: 112.7
C7-C9-C13: 114.8
C10-C9-C13: 111.2
C9-C10-C11: 118.3

**C#C[C@H]1CCC[C@@H](N(C)[C@]2([N+](=O)[O-])CCCCN2)C1**

bond: length (Å)
C1#C2: 1.206
C2-C3: 1.463
C3-C4: 1.533
C4-C5: 1.524
C5-C6: 1.526
C6-C7: 1.526
C7-N8: 1.468
N8-C9: 1.459
N8-C10: 1.442
C10-N11: 1.611
N11=O12: 1.224
N11-O13: 1.215
C10-C14: 1.518
C14-C15: 1.537
C15-C16: 1.538
C16-C17: 1.521
C17-N18: 1.468
C7-C19: 1.532
C19-C3: 1.535
N18-C10: 1.422

angle: value (degrees)
C1-C2-C3: 178.3
C2-C3-C4: 111.2
C2-C3-C19: 110.9
C4-C3-C19: 110.6
C3-C4-C5: 110.9
C4-C5-C6: 111.3
C5-C6-C7: 110.0
C6-C7-N8: 111.2
C6-C7-C19: 110.0
N8-C7-C19: 115.2
C7-N8-C9: 114.0
C7-N8-C10: 115.7
C9-N8-C10: 112.8
N8-C10-N11: 101.4